Distorted molecules: computed positions (Å) and forces (eV/Å, ±0.009); atoms in the order of the SMILES, hydrogens last

C#C[C@@H]1C[C@H]1/C=C\C(N)=O

Energy above the relaxed shape: 3.741 eV

19
positions, forces
C -1.036 0.833 -3.718 0.054 0.105 -0.044
C -0.881 0.134 -2.753 -0.498 -0.057 0.320
C -0.813 -0.739 -1.605 -0.298 -4.335 -8.520
C -1.957 -0.901 -0.618 -0.192 5.532 -3.417
C -0.622 -0.320 -0.392 2.173 5.049 10.714
C 0.333 -0.905 0.644 -1.200 -3.328 -2.189
C 1.183 -0.418 1.544 -0.327 -1.352 -0.567
C 1.344 0.985 1.871 -11.858 -0.399 -10.787
N 2.063 1.183 2.761 13.739 3.458 13.557
O 0.527 1.872 1.410 2.025 -1.553 0.505
H -1.158 1.473 -4.547 0.011 0.151 -0.239
H -0.278 -1.650 -1.896 -0.316 -0.059 0.166
H -2.864 -0.319 -0.901 1.230 0.239 0.673
H -2.237 -1.743 -0.278 -1.114 -6.248 2.182
H -0.658 0.724 -0.172 0.001 0.759 -0.372
H 0.280 -2.058 0.512 0.386 1.715 0.676
H 1.692 -1.141 2.195 -0.067 0.289 -0.448
H 2.881 0.481 3.103 -2.996 2.064 -1.278
H 2.256 2.175 3.119 -0.756 -2.033 -0.930

CC(=O)NCN(C)C(=O)CC(=O)O

Energy above the relaxed shape: 0.399 eV

25
positions, forces
C 2.655 1.389 -0.874 0.019 -0.006 0.036
C 2.113 0.289 -0.001 0.044 0.006 -0.041
O 2.610 -0.820 0.056 -0.021 0.006 0.011
N 1.001 0.615 0.729 -0.039 -0.056 0.019
C 0.312 -0.396 1.483 0.070 0.168 0.082
N -0.579 -1.242 0.688 -0.606 0.011 -0.694
C -0.110 -2.576 0.326 -0.002 -0.135 0.000
C -1.622 -0.727 0.011 -2.070 -2.443 -3.122
O -2.285 -1.391 -0.964 2.794 2.855 4.048
C -2.051 0.696 0.308 -0.107 -0.344 -0.261
C -1.641 1.580 -0.860 -0.041 -0.029 -0.256
O -0.993 2.586 -0.721 0.026 0.024 0.078
O -2.043 1.152 -2.054 0.056 0.150 0.111
H 2.402 1.160 -1.908 -0.006 -0.006 -0.013
H 3.738 1.401 -0.787 -0.014 -0.004 -0.002
H 2.249 2.365 -0.624 -0.010 0.001 -0.004
H 0.550 1.498 0.547 -0.018 0.007 -0.004
H -0.242 0.082 2.285 -0.019 -0.022 -0.012
H 1.056 -1.056 1.917 -0.003 -0.028 -0.018
H 0.669 -2.520 -0.432 -0.009 0.039 0.016
H -0.952 -3.146 -0.052 -0.019 0.035 -0.019
H 0.296 -3.056 1.212 0.005 0.022 0.016
H -1.657 1.128 1.220 0.033 -0.070 0.011
H -3.138 0.682 0.360 -0.026 0.015 -0.013
H -2.399 0.248 -1.954 -0.035 -0.197 0.030

C/C=C\C=C\CCl

Energy above the relaxed shape: 1.066 eV

16
positions, forces
C -0.229 2.615 0.894 -1.188 -5.715 0.208
C 0.512 2.087 -0.292 -0.344 -3.565 -0.362
C 0.636 0.756 -0.732 -0.749 2.924 1.259
C -0.024 -0.386 -0.118 2.127 1.422 -1.642
C 0.265 -1.593 -0.537 0.093 -3.420 -3.003
C -0.385 -2.814 0.033 1.306 -0.552 2.261
Cl -1.449 -3.680 -1.052 -0.304 -0.202 -0.649
H -1.061 3.177 0.666 -1.401 1.818 -0.625
H -0.764 1.650 1.426 1.466 2.320 -0.903
H 0.440 3.028 1.561 1.056 1.170 1.497
H 1.079 2.768 -0.831 0.934 1.331 -0.963
H 1.277 0.562 -1.589 -0.146 0.033 0.138
H -0.591 -0.262 0.730 -1.353 0.303 1.689
H 0.828 -1.884 -1.544 -0.892 1.230 2.288
H -0.971 -2.605 0.945 0.153 0.236 -0.505
H 0.397 -3.546 0.398 -0.757 0.666 -0.688

N#C[C@@](N)(CC(N)=O)C(=O)O

Energy above the relaxed shape: 5.150 eV

18
positions, forces
N 0.751 -1.117 3.294 -1.601 5.271 -10.821
C 0.551 -0.517 2.065 2.015 -5.965 12.992
C 0.099 0.052 0.848 3.028 2.713 2.619
N 0.439 1.630 1.017 -4.188 -1.606 -6.264
C 0.865 -0.624 -0.215 0.319 1.797 -1.867
C 0.420 0.171 -1.495 0.935 -6.710 -2.709
N -0.205 -0.825 -2.490 -1.630 1.570 1.471
O 1.024 1.125 -1.863 -0.566 1.914 -0.145
C -1.365 -0.193 0.781 3.012 7.360 1.034
O -1.793 -1.042 0.211 -3.927 -9.796 -4.463
O -2.050 0.878 0.960 -0.197 3.736 2.724
H 1.226 1.637 1.518 3.979 0.271 2.392
H 0.690 1.941 -0.061 -0.590 -0.751 3.582
H 1.979 -0.638 -0.144 -0.938 0.821 0.207
H 0.619 -1.640 -0.186 -0.863 -1.433 -0.569
H -0.658 -0.311 -3.313 0.800 -1.154 1.640
H -0.850 -1.621 -2.062 1.682 2.697 -1.016
H -1.386 1.551 1.358 -1.271 -0.737 -0.806

COC(=O)[C@@H]1CCC=C[C@@H]1[C@H]1CO1

Energy above the relaxed shape: 5.570 eV

27
positions, forces
C 1.718 0.316 3.168 6.674 3.571 -7.399
O 0.711 0.160 2.420 -6.542 -2.287 -4.240
C 0.940 -0.639 1.289 -8.337 4.338 0.661
O 1.960 -0.934 0.922 6.727 -2.783 -1.712
C -0.413 -0.628 0.352 2.168 -4.927 3.023
C -0.302 -1.835 -0.616 5.338 0.562 -1.349
C -1.579 -2.045 -1.368 -0.651 0.391 1.377
C -2.198 -0.683 -1.655 1.792 2.151 -0.595
C -1.754 0.592 -1.355 2.702 -6.854 3.457
C -0.593 0.681 -0.229 -5.976 -1.356 -2.388
C 0.504 1.213 -0.841 5.041 4.106 -1.850
C 0.773 2.701 -0.961 -1.519 -0.355 0.408
O 1.472 1.819 0.014 -0.223 2.419 -0.216
H 1.614 0.815 3.930 -1.938 4.964 7.901
H 2.549 1.040 2.483 -1.583 -1.694 1.917
H 2.216 -0.485 3.305 3.586 -5.708 1.338
H -1.157 -1.125 0.981 -0.741 1.613 0.577
H 0.642 -1.519 -1.327 -2.388 -0.788 0.938
H 0.225 -2.767 -0.135 -1.623 1.603 -0.463
H -2.282 -2.552 -0.640 0.518 -0.020 -1.119
H -1.381 -2.639 -2.282 -0.636 0.356 0.526
H -2.847 -0.620 -2.464 -1.658 -0.516 -1.189
H -2.138 1.388 -1.801 -1.548 3.442 -1.603
H -1.004 1.362 0.414 -0.648 1.684 2.193
H 1.120 0.737 -1.527 0.057 -1.773 -1.600
H 1.300 3.208 -1.836 -0.263 -1.251 1.455
H -0.100 3.344 -0.580 1.672 -0.890 -0.048

FC(F)[C@@H]1C=C(Cc2ccccc2)C1

Energy above the relaxed shape: 10.426 eV

26
positions, forces
F -1.428 -3.928 0.627 2.185 0.930 -1.369
C -0.295 -3.181 -0.328 4.037 -8.951 7.925
F 0.320 -4.448 -1.049 -1.472 4.150 1.959
C -1.096 -2.471 -1.065 -4.789 4.412 -9.005
C -0.173 -1.310 -2.046 3.357 -13.862 -6.212
C -0.472 -0.474 -1.251 -5.703 9.894 5.244
C -0.128 0.944 -1.545 -0.834 4.316 4.810
C 0.479 1.695 -0.172 -1.968 -0.417 2.430
C 1.722 1.231 0.371 -1.721 -2.010 -8.398
C 2.182 1.563 1.516 -3.078 4.945 7.354
C 1.253 2.357 2.432 1.907 -1.646 -3.016
C -0.017 2.744 1.987 1.230 1.605 9.552
C -0.449 2.500 0.838 3.647 -4.931 -9.461
C -1.733 -1.239 -0.486 13.072 0.526 5.224
H 0.420 -2.829 0.690 -1.798 -0.828 -3.874
H -1.861 -2.969 -1.741 1.418 -0.273 1.065
H 0.543 -1.747 -2.824 -1.008 1.602 1.097
H -0.995 1.714 -1.749 1.482 -2.022 -0.401
H 0.736 1.037 -2.143 0.456 -0.069 -1.523
H 2.371 0.608 -0.374 -1.095 1.026 1.408
H 3.129 1.529 1.887 2.535 -0.955 0.668
H 1.574 2.633 3.397 0.442 0.148 0.893
H -0.746 3.104 2.842 1.459 -0.308 -1.890
H -1.379 2.470 0.511 -4.232 0.797 -1.191
H -1.098 -1.080 0.650 -3.210 -0.498 -2.338
H -2.550 -0.782 -0.634 -6.322 2.417 -0.951

CC(=O)C[C@@H]1C=CCOO1

Energy above the relaxed shape: 1.707 eV

20
positions, forces
C -1.621 2.232 -1.806 2.010 0.651 2.497
C -0.323 1.808 -0.933 -5.207 -0.548 -0.520
O 0.769 2.179 -1.127 2.798 1.057 -0.659
C -0.702 0.875 0.162 -0.313 -3.291 1.731
C 0.501 0.263 0.862 2.182 -0.664 -0.617
C 1.439 -0.579 -0.086 -4.564 -2.477 5.082
C 1.401 -1.885 0.225 4.060 -2.025 -3.807
C 0.615 -2.562 1.290 -0.143 1.521 -3.062
O -0.374 -1.698 1.612 -2.129 1.561 2.067
O 0.293 -0.436 2.103 -0.930 -0.556 -1.870
H -2.377 2.607 -1.085 0.318 -0.355 -0.577
H -1.960 1.394 -2.346 -0.509 -0.930 -0.549
H -1.289 3.017 -2.442 -0.008 0.588 -0.661
H -1.335 1.238 0.975 -0.105 0.791 -0.428
H -1.268 -0.065 -0.153 0.359 1.450 -0.399
H 1.189 0.988 1.184 0.622 1.656 0.629
H 1.927 -0.094 -0.799 2.069 1.585 -2.950
H 2.118 -2.612 -0.483 -1.852 1.764 2.041
H 0.086 -3.389 0.884 -0.412 -0.934 -0.471
H 1.187 -2.877 2.067 1.756 -0.843 2.524

COC(CF)(OC)c1ccc(Cl)cc1

Energy above the relaxed shape: 0.399 eV

26
positions, forces
C 0.319 -2.107 1.260 0.082 0.156 0.156
O -0.232 -1.854 -0.025 0.575 -0.834 -0.678
C -0.594 -0.572 -0.308 -3.267 1.187 3.971
C -1.297 -0.590 -1.610 0.224 -0.182 -1.358
F -1.887 0.620 -1.907 0.187 -0.130 0.221
O -1.607 -0.150 0.767 0.878 -0.231 -1.060
C -2.821 -0.887 0.781 0.415 0.146 -0.155
C 0.448 0.474 -0.168 1.068 -0.095 -0.678
C 1.679 0.127 -0.721 0.299 0.348 0.061
C 2.727 1.037 -0.747 0.103 -0.033 -0.019
C 2.530 2.308 -0.221 0.015 -0.039 -0.025
Cl 3.829 3.451 -0.257 0.001 0.005 0.005
C 1.311 2.674 0.328 -0.024 -0.074 0.018
C 0.269 1.751 0.352 -0.236 -0.043 0.043
H -0.446 -2.048 2.034 -0.008 0.047 -0.092
H 1.116 -1.400 1.496 -0.031 -0.024 -0.015
H 0.725 -3.113 1.222 -0.011 0.006 -0.053
H -0.512 -0.788 -2.336 -0.166 -0.050 -0.461
H -2.052 -1.371 -1.665 0.058 0.013 0.152
H -2.634 -1.959 0.713 -0.044 -0.091 0.000
H -3.297 -0.665 1.731 -0.028 -0.008 0.033
H -3.479 -0.574 -0.030 -0.085 -0.032 -0.021
H 1.822 -0.866 -1.123 0.016 -0.021 -0.030
H 3.685 0.773 -1.170 -0.007 0.012 0.007
H 1.177 3.668 0.729 -0.005 -0.021 0.000
H -0.685 2.023 0.774 -0.010 -0.013 -0.020